## Reaction thermochemistry, calculated (isolated molecules, 298.15 K, ±2 to 4 kJ/mol)

reaction                                                                                                                      type                                             reaction enthalpy (kJ/mol)
C=CC=CC=CC(=O)OC + ethylene (C=C) ⇌ COC(=O)C=CC1C=CCCC1                                                                       Diels-Alder reaction with ethylene               -142
C=CC=CC=CC(=O)OC + hydrogen ([H][H]) ⇌ C=CC=CCCC(=O)OC                                                                        hydrogenation of the C=C bond                    -94
C=CC=CC=CC(=O)OC + hydrogen bromide (Br) ⇌ C=CC(Br)CC=CC(=O)OC                                                                addition of hydrogen bromide to the C=C bond     -31
C=CC=CC=CC(=O)OC + chlorine (ClCl) ⇌ C=CC=CC=CC(=O)OCCl + hydrogen chloride (Cl)                                              chlorination of a saturated carbon               -112
CC(=O)C1(CCN)CC(NO)(C(C)(C)C)C1C(N)=O + hydrogen ([H][H]) ⇌ CC(=O)C(CCN)C(C(N)=O)C(C)(NO)C(C)(C)C                             opening of the four-membered ring with hydrogen  -78
CC(=O)C1(CCN)CC(NO)(C(C)(C)C)C1C(N)=O + hydroxylamine (NO) ⇌ CC(=NO)C1(CCN)CC(NO)(C(C)(C)C)C1C(N)=O + water (O)               oxime formation                                  -41
CC(=O)C1(CCN)CC(NO)(C(C)(C)C)C1C(N)=O + chlorine (ClCl) ⇌ CC(=O)C1(CCN)CC(NO)(C(C)(C)C)C1(Cl)C(N)=O + hydrogen chloride (Cl)  chlorination of a saturated carbon               -73
CC(=O)C1(CCN)CC(NO)(C(C)(C)C)C1C(N)=O + water (O) ⇌ CC(=O)C1(CCN)CC(NO)(C(C)(C)C)C1C(=O)O + ammonia (N)                       hydrolysis of the C(=O)-N bond                   28
O=C(O)c1ccc(OC(F)(F)F)c2[nH]nnc12 ⇌ FC(F)(F)Oc1cccc2nn[nH]c12 + carbon dioxide (O=C=O)                                        loss of carbon dioxide                           -24
O=C(O)c1ccc(OC(F)(F)F)c2[nH]nnc12 + chlorine (ClCl) ⇌ O=C(O)c1c(Cl)cc(OC(F)(F)F)c2[nH]nnc12 + hydrogen chloride (Cl)          chlorination of the aromatic ring                -91
O=C(O)c1ccc(OC(F)(F)F)c2[nH]nnc12 + methanol (CO) ⇌ COC(=O)c1ccc(OC(F)(F)F)c2[nH]nnc12 + water (O)                            esterification with methanol                     -12
O=C(O)c1ccc(OC(F)(F)F)c2[nH]nnc12 + chlorine (ClCl) ⇌ O=C(O)c1cc(Cl)c(OC(F)(F)F)c2[nH]nnc12 + hydrogen chloride (Cl)          chlorination of the aromatic ring                -107
C=CC(C)(O)OC + chlorine (ClCl) ⇌ C=CC(C)(O)OCCl + hydrogen chloride (Cl)                                                      chlorination of a saturated carbon               -131
C=CC(C)(O)OC + bromine (BrBr) ⇌ COC(C)(O)C(Br)CBr                                                                             addition of bromine to the C=C bond              -117
C=CC(C)(O)OC + hydrogen ([H][H]) ⇌ CCC(C)(O)OC                                                                                hydrogenation of the C=C bond                    -131
C=CC(C)(O)OC ⇌ C=CC(=C)OC + water (O)                                                                                         loss of water                                    50